Distorted molecules, calculated positions (Å) and forces (meV/Å, ±9). Atoms in the order of the SMILES, hydrogens last

# C=C(O)/C=C\c1ccc(C)cc1

Energy above the relaxed shape: 5072 meV

24
positions, forces
C -1.855 3.094 -2.633 5902 -15714 -1006
C -1.094 2.180 -1.756 -974 2660 -2192
O -0.636 0.927 -2.310 24 1713 2596
C -0.635 2.705 -0.369 871 -9345 -2528
C 0.014 1.914 0.551 -286 3401 1190
C 0.309 0.447 0.628 1309 10508 -267
C 1.505 0.063 0.939 4833 -3068 2785
C 1.590 -1.333 1.137 7607 2509 1259
C 0.661 -2.274 0.974 672 -3352 -453
C 1.016 -3.771 1.084 -4289 2338 -340
C -0.518 -1.802 0.580 -660 3764 -450
C -0.617 -0.340 0.446 -10966 -10240 -2140
H -2.257 2.647 -3.512 -9 101 -640
H -2.078 3.887 -2.334 -3466 12029 4568
H -0.038 0.525 -1.609 -1146 641 -1305
H -0.615 3.654 -0.264 -402 6267 796
H 0.307 2.605 1.463 -164 -1893 -1580
H 2.298 0.768 1.287 -607 -915 -763
H 2.713 -1.609 1.402 -2469 -21 -353
H 0.780 -4.038 2.070 -33 -877 1301
H 1.961 -3.934 0.827 4001 -626 -700
H 0.388 -4.315 0.385 -172 -163 115
H -1.332 -2.403 0.334 -1287 -803 -273
H -1.706 -0.185 0.153 1712 1083 381

# OC/C=C/[C@H](O)Br

Energy above the relaxed shape: 1318 meV

14
positions, forces
O 2.077 -1.338 -0.969 -2470 362 -727
C 0.630 -1.666 -0.875 3167 -4907 -647
C -0.171 -0.801 -0.149 -4546 4529 1609
C 0.240 0.398 0.360 -1338 -691 -627
C -0.768 1.452 0.980 5529 -1194 587
O -2.013 1.003 1.089 1420 -3105 -2410
Br -0.419 3.116 -0.082 -561 -65 -15
H 2.014 -0.672 -1.665 808 85 107
H 0.655 -2.666 -0.355 -8 742 -258
H 0.177 -1.975 -1.835 430 657 -18
H -1.357 -0.960 -0.215 2777 31 406
H 1.314 0.626 0.207 -932 337 644
H -0.238 1.733 1.954 -1284 -75 -991
H -2.451 1.655 1.501 -2991 3291 2339

# C=C/C=C(/C(=O)c1ccco1)c1ccc(C)cc1

Energy above the relaxed shape: 728 meV

32
positions, forces
C 2.410 -3.735 1.626 -793 -1893 -538
C 1.723 -2.791 1.001 1438 1731 791
C 2.035 -1.376 1.286 -1366 -921 -719
C 1.351 -0.353 0.745 1851 1937 1440
C 1.908 1.049 1.220 -2015 -956 -1763
O 3.058 1.189 1.511 1171 163 672
C 0.963 2.188 1.174 401 -334 160
C -0.395 2.311 0.975 180 296 592
C -0.682 3.699 1.225 -965 -417 -330
C 0.518 4.248 1.501 -259 3437 521
O 1.524 3.421 1.485 228 -2190 -318
C 0.240 -0.432 -0.163 -314 387 -2202
C -0.882 -1.148 0.178 -1528 -282 -813
C -1.972 -1.229 -0.710 499 326 -1109
C -1.906 -0.608 -2.024 -1845 -2039 3265
C -3.049 -0.790 -2.957 -860 2364 360
C -0.805 0.115 -2.303 1397 969 -2109
C 0.272 0.183 -1.464 81 -824 2923
H 3.123 -3.546 2.383 609 313 578
H 2.197 -4.786 1.389 251 466 200
H 1.038 -3.014 0.235 -810 -262 -706
H 2.815 -1.143 1.976 439 -10 283
H -1.103 1.504 0.785 389 417 -42
H -1.653 4.218 1.195 784 -436 -8
H 0.817 5.293 1.727 -518 -931 -213
H -0.934 -1.653 1.121 -52 -94 397
H -2.845 -1.823 -0.423 267 302 -205
H -3.151 0.137 -3.576 183 -966 70
H -4.006 -0.847 -2.422 324 -204 18
H -2.943 -1.655 -3.544 140 -976 -962
H -0.721 0.568 -3.300 -54 -38 464
H 1.159 0.717 -1.659 746 661 -694